## Calculated conformers (gas phase, atoms numbered as in the SMILES, hydrogens last, ±0.1 kcal/mol)

### CCCOC(=O)NCBr

| conformer | shape | ΔE (kcal/mol) |
| --- | --- | --- |
| 1 | C1-C2-C3-O4 60°; C2-C3-O4-C5 84°; C3-O4-C5-O6 3°; O4-C5-N7-C8 17°; C5-N7-C8-Br9 77° | 0.00 |
| 2 | C1-C2-C3-O4 178°; C2-C3-O4-C5 82°; C3-O4-C5-O6 4°; O4-C5-N7-C8 17°; C5-N7-C8-Br9 76° | 0.37 |
| 3 | C1-C2-C3-O4 64°; C2-C3-O4-C5 180°; C3-O4-C5-O6 1°; O4-C5-N7-C8 17°; C5-N7-C8-Br9 76° | 0.49 |
| 4 | C1-C2-C3-O4 60°; C2-C3-O4-C5 84°; C3-O4-C5-O6 1°; O4-C5-N7-C8 -16°; C5-N7-C8-Br9 -77° | 0.58 |
| 5 | C1-C2-C3-O4 180°; C2-C3-O4-C5 -178°; C3-O4-C5-O6 -2°; O4-C5-N7-C8 -17°; C5-N7-C8-Br9 -76° | 0.58 |

### CCCOC(=O)NCC(C)(C)C

| conformer | shape | ΔE (kcal/mol) |
| --- | --- | --- |
| 1 | C1-C2-C3-O4 59°; C2-C3-O4-C5 81°; C3-O4-C5-O6 4°; O4-C5-N7-C8 179°; C5-N7-C8-C9 -100° | 0.00 |
| 2 | C1-C2-C3-O4 176°; C2-C3-O4-C5 84°; C3-O4-C5-O6 2°; O4-C5-N7-C8 179°; C5-N7-C8-C9 -101° | 0.00 |
| 3 | C1-C2-C3-O4 177°; C2-C3-O4-C5 83°; C3-O4-C5-O6 3°; O4-C5-N7-C8 -177°; C5-N7-C8-C9 100° | 0.06 |
| 4 | C1-C2-C3-O4 -64°; C2-C3-O4-C5 174°; C3-O4-C5-O6 0°; O4-C5-N7-C8 177°; C5-N7-C8-C9 -99° | 0.20 |
| 5 | C1-C2-C3-O4 64°; C2-C3-O4-C5 -178°; C3-O4-C5-O6 0°; O4-C5-N7-C8 178°; C5-N7-C8-C9 -100° | 0.22 |

### CCCOC(=O)NCC(C)=O

| conformer | shape | ΔE (kcal/mol) |
| --- | --- | --- |
| 1 | C1-C2-C3-O4 -177°; C2-C3-O4-C5 -84°; C3-O4-C5-O6 -2°; O4-C5-N7-C8 179°; C5-N7-C8-C9 180° | 0.00 |
| 2 | C1-C2-C3-O4 59°; C2-C3-O4-C5 84°; C3-O4-C5-O6 2°; O4-C5-N7-C8 -178°; C5-N7-C8-C9 179° | 0.05 |
| 3 | C1-C2-C3-O4 -63°; C2-C3-O4-C5 179°; C3-O4-C5-O6 0°; O4-C5-N7-C8 -179°; C5-N7-C8-C9 178° | 0.07 |
| 4 | C1-C2-C3-O4 -180°; C2-C3-O4-C5 180°; C3-O4-C5-O6 0°; O4-C5-N7-C8 180°; C5-N7-C8-C9 -180° | 0.19 |
| 5 | C1-C2-C3-O4 64°; C2-C3-O4-C5 -176°; C3-O4-C5-O6 0°; O4-C5-N7-C8 -164°; C5-N7-C8-C9 81° | 0.86 |

### CCCOC(=O)NCC(N)=O

| conformer | shape | ΔE (kcal/mol) |
| --- | --- | --- |
| 1 | C1-C2-C3-O4 179°; C2-C3-O4-C5 84°; C3-O4-C5-O6 3°; O4-C5-N7-C8 -178°; C5-N7-C8-C9 -82°; hydrogen bond N10-H···O6 2.05 Å | 0.00 |
| 2 | C1-C2-C3-O4 -64°; C2-C3-O4-C5 101°; C3-O4-C5-O6 6°; O4-C5-N7-C8 178°; C5-N7-C8-C9 -81°; hydrogen bond N10-H···O6 2.05 Å | 0.05 |
| 3 | C1-C2-C3-O4 -63°; C2-C3-O4-C5 177°; C3-O4-C5-O6 -1°; O4-C5-N7-C8 179°; C5-N7-C8-C9 82°; hydrogen bond N10-H···O6 2.05 Å | 0.07 |
| 4 | C1-C2-C3-O4 179°; C2-C3-O4-C5 -179°; C3-O4-C5-O6 0°; O4-C5-N7-C8 180°; C5-N7-C8-C9 -81°; hydrogen bond N10-H···O6 2.05 Å | 0.14 |
| 5 | C1-C2-C3-O4 -63°; C2-C3-O4-C5 179°; C3-O4-C5-O6 1°; O4-C5-N7-C8 -178°; C5-N7-C8-C9 -180° | 1.18 |

### CCCOC(=O)NCC1CC1

| conformer | shape | ΔE (kcal/mol) |
| --- | --- | --- |
| 1 | C1-C2-C3-O4 177°; C2-C3-O4-C5 83°; C3-O4-C5-O6 1°; O4-C5-N7-C8 171°; C5-N7-C8-C9 -89° | 0.00 |
| 2 | C1-C2-C3-O4 177°; C2-C3-O4-C5 83°; C3-O4-C5-O6 4°; O4-C5-N7-C8 -168°; C5-N7-C8-C9 86° | 0.14 |
| 3 | C1-C2-C3-O4 -63°; C2-C3-O4-C5 -180°; C3-O4-C5-O6 2°; O4-C5-N7-C8 -170°; C5-N7-C8-C9 90° | 0.17 |
| 4 | C1-C2-C3-O4 59°; C2-C3-O4-C5 82°; C3-O4-C5-O6 4°; O4-C5-N7-C8 -167°; C5-N7-C8-C9 84° | 0.18 |
| 5 | C1-C2-C3-O4 59°; C2-C3-O4-C5 82°; C3-O4-C5-O6 0°; O4-C5-N7-C8 169°; C5-N7-C8-C9 -84° | 0.23 |

### CCCOC(=O)NCN

| conformer | shape | ΔE (kcal/mol) |
| --- | --- | --- |
| 1 | C1-C2-C3-O4 179°; C2-C3-O4-C5 83°; C3-O4-C5-O6 3°; O4-C5-N7-C8 -172°; C5-N7-C8-N9 67° | 0.00 |
| 2 | C1-C2-C3-O4 61°; C2-C3-O4-C5 84°; C3-O4-C5-O6 3°; O4-C5-N7-C8 -172°; C5-N7-C8-N9 66° | 0.06 |
| 3 | C1-C2-C3-O4 -64°; C2-C3-O4-C5 174°; C3-O4-C5-O6 -2°; O4-C5-N7-C8 171°; C5-N7-C8-N9 -67° | 0.17 |
| 4 | C1-C2-C3-O4 -180°; C2-C3-O4-C5 -178°; C3-O4-C5-O6 0°; O4-C5-N7-C8 174°; C5-N7-C8-N9 -66° | 0.24 |
| 5 | C1-C2-C3-O4 60°; C2-C3-O4-C5 84°; C3-O4-C5-O6 -1°; O4-C5-N7-C8 8°; C5-N7-C8-N9 70° | 1.56 |